Computed conformers (isolated molecules, atoms numbered as in the SMILES, hydrogens last, ±0.004 eV)

**O=C[C@H](CCO)Oc1ccccc1**

conformer,shape,relative energy (eV)
1,O1-C2-C3-C4 -82°; C2-C3-C4-C5 -179°; C3-C4-C5-O6 76°; C4-C5-O6-H20 -50°; C2-C3-O7-C8 -68°,0.000
2,O1-C2-C3-C4 -80°; C2-C3-C4-C5 178°; C3-C4-C5-O6 -62°; C4-C5-O6-H20 171°; C2-C3-O7-C8 -72°,0.011
3,O1-C2-C3-C4 -76°; C2-C3-C4-C5 174°; C3-C4-C5-O6 -60°; C4-C5-O6-H20 -68°; C2-C3-O7-C8 -72°,0.023
4,O1-C2-C3-C4 -23°; C2-C3-C4-C5 83°; C3-C4-C5-O6 64°; C4-C5-O6-H20 -174°; C2-C3-O7-C8 -158°,0.030
5,O1-C2-C3-C4 -83°; C2-C3-C4-C5 72°; C3-C4-C5-O6 64°; C4-C5-O6-H20 -166°; C2-C3-O7-C8 -71°,0.039

**O=C[C@H](CCO)c1ccc(C(F)(F)F)cc1**

conformer,shape,relative energy (eV)
1,O1-C2-C3-C4 6°; C2-C3-C4-C5 178°; C3-C4-C5-O6 -57°; C4-C5-O6-H23 -178°; C2-C3-C7-C8 -127°,0.000
2,O1-C2-C3-C4 -12°; C2-C3-C4-C5 -77°; C3-C4-C5-O6 53°; C4-C5-O6-H23 42°; C2-C3-C7-C8 47°; hydrogen bond O6-H···O1 2.20 Å,0.011
3,O1-C2-C3-C4 12°; C2-C3-C4-C5 68°; C3-C4-C5-O6 59°; C4-C5-O6-H23 -179°; C2-C3-C7-C8 55°,0.022
4,O1-C2-C3-C4 11°; C2-C3-C4-C5 72°; C3-C4-C5-O6 60°; C4-C5-O6-H23 72°; C2-C3-C7-C8 -123°,0.042
5,O1-C2-C3-C4 -84°; C2-C3-C4-C5 52°; C3-C4-C5-O6 49°; C4-C5-O6-H23 -81°; C2-C3-C7-C8 -116°; hydrogen bond O6-H···O1 2.19 Å,0.053

**O=C[C@H](CCO)c1ccc(Cl)cc1**

conformer,shape,relative energy (eV)
1,O1-C2-C3-C4 6°; C2-C3-C4-C5 178°; C3-C4-C5-O6 -58°; C4-C5-O6-H20 -179°; C2-C3-C7-C8 -126°,0.000
2,O1-C2-C3-C4 2°; C2-C3-C4-C5 174°; C3-C4-C5-O6 -58°; C4-C5-O6-H20 -70°; C2-C3-C7-C8 52°,0.015
3,O1-C2-C3-C4 10°; C2-C3-C4-C5 81°; C3-C4-C5-O6 -50°; C4-C5-O6-H20 -46°; C2-C3-C7-C8 -119°; hydrogen bond O6-H···O1 2.23 Å,0.019
4,O1-C2-C3-C4 12°; C2-C3-C4-C5 68°; C3-C4-C5-O6 59°; C4-C5-O6-H20 -178°; C2-C3-C7-C8 55°,0.022
5,O1-C2-C3-C4 -86°; C2-C3-C4-C5 52°; C3-C4-C5-O6 50°; C4-C5-O6-H20 -82°; C2-C3-C7-C8 67°; hydrogen bond O6-H···O1 2.23 Å,0.050

**O=C[C@H](CCO)c1ccco1**

conformer,shape,relative energy (eV)
1,O1-C2-C3-C4 -83°; C2-C3-C4-C5 52°; C3-C4-C5-O6 49°; C4-C5-O6-H18 -81°; C2-C3-C7-C8 -114°; hydrogen bond O6-H···O1 2.19 Å,0.000
2,O1-C2-C3-C4 4°; C2-C3-C4-C5 70°; C3-C4-C5-O6 59°; C4-C5-O6-H18 -177°; C2-C3-C7-C8 -114°,0.007
3,O1-C2-C3-C4 2°; C2-C3-C4-C5 174°; C3-C4-C5-O6 -62°; C4-C5-O6-H18 175°; C2-C3-C7-C8 61°,0.025
4,O1-C2-C3-C4 9°; C2-C3-C4-C5 72°; C3-C4-C5-O6 59°; C4-C5-O6-H18 68°; C2-C3-C7-C8 34°,0.034
5,O1-C2-C3-C4 -3°; C2-C3-C4-C5 168°; C3-C4-C5-O6 -61°; C4-C5-O6-H18 -69°; C2-C3-C7-C8 72°,0.043

**O=C[C@H](CCc1ccccc1)B(O)O**

conformer,shape,relative energy (eV)
1,O1-C2-C3-C4 179°; C2-C3-C4-C5 72°; C3-C4-C5-C6 -177°; C4-C5-C6-C7 -91°; C2-C3-B12-O13 -32°; hydrogen bond O13-H···O1 1.98 Å,0.000
2,O1-C2-C3-C4 74°; C2-C3-C4-C5 180°; C3-C4-C5-C6 -56°; C4-C5-C6-C7 -53°; C2-C3-B12-O13 -146°; hydrogen bond O14-H···O1 2.00 Å,0.088
3,O1-C2-C3-C4 -143°; C2-C3-C4-C5 -179°; C3-C4-C5-C6 -57°; C4-C5-C6-C7 106°; C2-C3-B12-O13 80°,0.111

**O=C[C@H](CCc1ccccc1)OC(F)(F)F**

conformer,shape,relative energy (eV)
1,O1-C2-C3-C4 -75°; C2-C3-C4-C5 175°; C3-C4-C5-C6 -62°; C4-C5-C6-C7 -69°; C2-C3-O12-C13 -84°,0.000
2,O1-C2-C3-C4 -83°; C2-C3-C4-C5 70°; C3-C4-C5-C6 64°; C4-C5-C6-C7 76°; C2-C3-O12-C13 -84°,0.017
3,O1-C2-C3-C4 -72°; C2-C3-C4-C5 175°; C3-C4-C5-C6 179°; C4-C5-C6-C7 -88°; C2-C3-O12-C13 -89°,0.034
4,O1-C2-C3-C4 -74°; C2-C3-C4-C5 71°; C3-C4-C5-C6 61°; C4-C5-C6-C7 73°; C2-C3-O12-C13 -131°,0.043
5,O1-C2-C3-C4 -23°; C2-C3-C4-C5 74°; C3-C4-C5-C6 53°; C4-C5-C6-C7 -111°; C2-C3-O12-C13 -127°,0.059